# Electron affinities of radicals, calculated (isolated molecules, 298.15 K, machine-learned potential, ±2 kJ/mol)

| radical | anion | electron affinity (kJ/mol) |
| --- | --- | --- |
| N[C](N)C(=O)NCC(N)=O | NC(=O)CNC(=O)[C-](N)N | 119.5 |
| FC(F)C1(C(F)(F)F)CC[N]CC1 | FC(F)C1(C(F)(F)F)CC[N-]CC1 | 131.6 |
| NC(=O)[CH]NC(=O)C(N)N | NC(=O)[CH-]NC(=O)C(N)N | 153.7 |
| CN(c1nccnn1)c1cnoc1C[NH] | CN(c1nccnn1)c1cnoc1C[NH-] | 164.5 |
| COCCC(C)C[O] | COCCC(C)C[O-] | 192.0 |
| [NH]C(N)C(=O)NCC(N)=O | [NH-]C(N)C(=O)NCC(N)=O | 196.7 |
| CS(=O)[CH]C(O)CCO | CS(=O)[CH-]C(O)CCO | 214.7 |
| [CH2]S(=O)CC(O)CCO | [CH2-]S(=O)CC(O)CCO | 225.9 |
| [CH2]C(=O)CCN(C=O)Cc1ccccc1 | [CH2-]C(=O)CCN(C=O)Cc1ccccc1 | 230.6 |
| O=C([CH]Cc1ccccc1)C=CCCl | O=C(C=CCCl)[CH-]Cc1ccccc1 | 233.3 |
| CC(=O)[CH]CN(C=O)Cc1ccccc1 | CC(=O)[CH-]CN(C=O)Cc1ccccc1 | 233.5 |
| CC(=O)Oc1cocc1C[O] | CC(=O)Oc1cocc1C[O-] | 237.8 |
| [CH2]C(=O)Oc1cocc1CO | [CH2-]C(=O)Oc1cocc1CO | 245.1 |
| CS(=O)CC(O)CC[O] | CS(=O)CC(O)CC[O-] | 273.9 |
| CS(=O)CC([O])CCO | CS(=O)CC([O-])CCO | 299.8 |
| [NH]C(=O)CNC(=O)C(N)N | [NH-]C(=O)CNC(=O)C(N)N | 326.7 |
| NC(=O)C[N]C(=O)C(N)N | NC(=O)C[N-]C(=O)C(N)N | 342.9 |